# Bond strengths (calculated, gas phase, 298.15 K, from a machine-learned potential, ±0.6 kcal/mol)

## NC(=O)c1cccc(NC(=O)CCl)c1

bond: radicals formed | bond dissociation enthalpy (kcal/mol)
- C-N: amino radical ([NH2]) + O=[C]c1cccc(NC(=O)CCl)c1 | 98.9
- C-C: N[C]=O + O=C(CCl)Nc1c[c]ccc1 | 101.1
- C-N: NC(=O)c1c[c]ccc1 + [NH]C(=O)CCl | 114.0
- C-N: [NH]c1cccc(C(N)=O)c1 + O=[C]CCl | 86.3
- C-C: NC(=O)c1cccc(N[C]=O)c1 + [CH2]Cl | 85.6
- C-Cl: [CH2]C(=O)Nc1cccc(C(N)=O)c1 + chlorine atom ([Cl]) | 79.6
- N-H: [NH]C(=O)c1cccc(NC(=O)CCl)c1 + hydrogen atom ([H]) | 111.0
- C-H: NC(=O)c1[c]ccc(NC(=O)CCl)c1 + hydrogen atom ([H]) | 111.9
- C-H: NC(=O)c1c[c]cc(NC(=O)CCl)c1 + hydrogen atom ([H]) | 113.1
- C-H: NC(=O)c1cc[c]c(NC(=O)CCl)c1 + hydrogen atom ([H]) | 113.6
- N-H: NC(=O)c1cccc([N]C(=O)CCl)c1 + hydrogen atom ([H]) | 101.2
- C-H: NC(=O)c1cccc(NC(=O)[CH]Cl)c1 + hydrogen atom ([H]) | 92.9
- C-H: NC(=O)c1[c]c(NC(=O)CCl)ccc1 + hydrogen atom ([H]) | 110.5

## NC(=O)c1cccc(NC(=O)C[N+](=O)[O-])c1

- C-N: amino radical ([NH2]) + O=[C]c1cccc(NC(=O)C[N+](=O)[O-])c1 | 99.0
- C-C: N[C]=O + O=C(C[N+](=O)[O-])Nc1c[c]ccc1 | 101.0
- C-N: NC(=O)c1c[c]ccc1 + [NH]C(=O)C[N+](=O)[O-] | 113.7
- C-N: [NH]c1cccc(C(N)=O)c1 + O=[C]C[N+](=O)[O-] | 87.2
- C-C: NC(=O)c1cccc(N[C]=O)c1 + [CH2][N+](=O)[O-] | 85.1
- N-H: [NH]C(=O)c1cccc(NC(=O)C[N+](=O)[O-])c1 + hydrogen atom ([H]) | 111.2
- C-H: NC(=O)c1[c]ccc(NC(=O)C[N+](=O)[O-])c1 + hydrogen atom ([H]) | 112.0
- C-H: NC(=O)c1c[c]cc(NC(=O)C[N+](=O)[O-])c1 + hydrogen atom ([H]) | 113.2
- C-H: NC(=O)c1cc[c]c(NC(=O)C[N+](=O)[O-])c1 + hydrogen atom ([H]) | 113.8
- N-H: NC(=O)c1cccc([N]C(=O)C[N+](=O)[O-])c1 + hydrogen atom ([H]) | 97.8
- C-H: NC(=O)c1cccc(NC(=O)[CH][N+](=O)[O-])c1 + hydrogen atom ([H]) | 95.4
- C-H: NC(=O)c1[c]c(NC(=O)C[N+](=O)[O-])ccc1 + hydrogen atom ([H]) | 110.7
- C-N: [CH2]C(=O)Nc1cccc(C(N)=O)c1 + O=[N+][O-] | 54.2

## NCC(=O)Nc1cccc(-c2ccccc2)c1

- C-N: amino radical ([NH2]) + [CH2]C(=O)Nc1cccc(-c2ccccc2)c1 | 84.5
- C-C: [CH2]N + O=[C]Nc1cccc(-c2ccccc2)c1 | 83.0
- C-N: NC[C]=O + [NH]c1cccc(-c2ccccc2)c1 | 85.5
- C-N: [NH]C(=O)CN + [c]1cccc(-c2ccccc2)c1 | 112.6
- C-C: NCC(=O)Nc1c[c]ccc1 + phenyl radical ([c]1ccccc1) | 118.0
- N-H: [NH]CC(=O)Nc1cccc(-c2ccccc2)c1 + hydrogen atom ([H]) | 99.9
- C-H: N[CH]C(=O)Nc1cccc(-c2ccccc2)c1 + hydrogen atom ([H]) | 83.1
- N-H: NCC(=O)[N]c1cccc(-c2ccccc2)c1 + hydrogen atom ([H]) | 98.3
- C-H: NCC(=O)Nc1[c]ccc(-c2ccccc2)c1 + hydrogen atom ([H]) | 113.5
- C-H: NCC(=O)Nc1c[c]cc(-c2ccccc2)c1 + hydrogen atom ([H]) | 112.7
- C-H: NCC(=O)Nc1cc[c]c(-c2ccccc2)c1 + hydrogen atom ([H]) | 113.1
- C-H: NCC(=O)Nc1cccc(-c2[c]cccc2)c1 + hydrogen atom ([H]) | 112.3
- C-H: NCC(=O)Nc1cccc(-c2c[c]ccc2)c1 + hydrogen atom ([H]) | 112.5
- C-H: NCC(=O)Nc1cccc(-c2cc[c]cc2)c1 + hydrogen atom ([H]) | 112.9
- C-H: NCC(=O)Nc1[c]c(-c2ccccc2)ccc1 + hydrogen atom ([H]) | 112.9